Enthalpies of homolysis, computed (isolated molecules, 298.15 K, ±0.02 eV)

**C=CC(OC(C)=N)C(F)F**

| bond | radicals formed | enthalpy of homolysis (eV) |
| --- | --- | --- |
| C-O | C=C[CH]C(F)F + CC(=N)[O] | 2.844 |
| C-C | C=C[CH]OC(C)=N + F[CH]F | 3.346 |
| C-H | C=C[C](OC(C)=N)C(F)F + hydrogen atom ([H]) | 3.744 |
| C-C | C=CC(O[C]=N)C(F)F + methyl radical ([CH3]) | 4.173 |
| C-H | [CH2]C(=N)OC(C=C)C(F)F + hydrogen atom ([H]) | 4.183 |
| N-H | C=CC(OC(C)=[N])C(F)F + hydrogen atom ([H]) | 4.302 |
| C-C | vinyl radical ([CH]=C) + CC(=N)O[CH]C(F)F | 4.313 |
| C-O | C=CC([O])C(F)F + C[C]=N | 4.319 |
| C-H | C=CC(OC(C)=N)[C](F)F + hydrogen atom ([H]) | 4.450 |
| C-H | C=[C]C(OC(C)=N)C(F)F + hydrogen atom ([H]) | 4.802 |
| C-H | [CH]=CC(OC(C)=N)C(F)F + hydrogen atom ([H]) | 4.843 |
| C-F | C=CC([CH]F)OC(C)=N + fluorine atom ([F]) | 5.215 |

**C=CC(OC(C)=N)C1CC1**

| bond | radicals formed | enthalpy of homolysis (eV) |
| --- | --- | --- |
| C-O | C=C[CH]C1CC1 + CC(=N)[O] | 2.789 |
| C-C | C=C[CH]OC(C)=N + [CH]1CC1 | 3.595 |
| C-H | C=C[C](OC(C)=N)C1CC1 + hydrogen atom ([H]) | 3.664 |
| C-C | C=CC(O[C]=N)C1CC1 + methyl radical ([CH3]) | 4.101 |
| C-H | [CH2]C(=N)OC(C=C)C1CC1 + hydrogen atom ([H]) | 4.176 |
| C-C | vinyl radical ([CH]=C) + CC(=N)O[CH]C1CC1 | 4.203 |
| N-H | C=CC(OC(C)=[N])C1CC1 + hydrogen atom ([H]) | 4.249 |
| C-O | C=CC([O])C1CC1 + C[C]=N | 4.256 |
| C-H | C=CC(OC(C)=N)[C]1CC1 + hydrogen atom ([H]) | 4.671 |
| C-H | C=CC(OC(C)=N)C1[CH]C1 + hydrogen atom ([H]) | 4.733 |
| C-H | C=[C]C(OC(C)=N)C1CC1 + hydrogen atom ([H]) | 4.748 |
| C-H | [CH]=CC(OC(C)=N)C1CC1 + hydrogen atom ([H]) | 4.845 |

**C=CC(OC(C)=N)C1CCC1**

| bond | radicals formed | enthalpy of homolysis (eV) |
| --- | --- | --- |
| C-O | C=C[CH]C1CCC1 + CC(=N)[O] | 2.856 |
| C-C | C=C[CH]OC(C)=N + [CH]1CCC1 | 3.244 |
| C-H | C=C[C](OC(C)=N)C1CCC1 + hydrogen atom ([H]) | 3.663 |
| C-C | C=CC(O[C]=N)C1CCC1 + methyl radical ([CH3]) | 4.088 |
| C-H | [CH2]C(=N)OC(C=C)C1CCC1 + hydrogen atom ([H]) | 4.185 |
| C-C | vinyl radical ([CH]=C) + CC(=N)O[CH]C1CCC1 | 4.222 |
| C-O | C=CC([O])C1CCC1 + C[C]=N | 4.223 |
| N-H | C=CC(OC(C)=[N])C1CCC1 + hydrogen atom ([H]) | 4.233 |
| C-H | C=CC(OC(C)=N)[C]1CCC1 + hydrogen atom ([H]) | 4.280 |
| C-H | C=CC(OC(C)=N)C1C[CH]C1 + hydrogen atom ([H]) | 4.313 |
| C-H | C=CC(OC(C)=N)C1[CH]CC1 + hydrogen atom ([H]) | 4.340 |
| C-H | C=[C]C(OC(C)=N)C1CCC1 + hydrogen atom ([H]) | 4.740 |
| C-H | [CH]=CC(OC(C)=N)C1CCC1 + hydrogen atom ([H]) | 4.828 |

**C=CC(OC(C)=N)OC(C)=O**

| bond | radicals formed | enthalpy of homolysis (eV) |
| --- | --- | --- |
| C-O | C=C[CH]OC(C)=O + CC(=N)[O] | 2.896 |
| C-O | C=C[CH]OC(C)=N + CC([O])=O | 3.267 |
| C-H | C=C[C](OC(C)=N)OC(C)=O + hydrogen atom ([H]) | 3.916 |
| C-C | C=CC(O[C]=O)OC(C)=N + methyl radical ([CH3]) | 4.079 |
| C-C | C=CC(O[C]=N)OC(C)=O + methyl radical ([CH3]) | 4.149 |
| C-H | [CH2]C(=N)OC(C=C)OC(C)=O + hydrogen atom ([H]) | 4.168 |
| C-O | C=CC([O])OC(C)=O + C[C]=N | 4.175 |
| C-O | C=CC([O])OC(C)=N + acetyl radical (C[C]=O) | 4.239 |
| N-H | C=CC(OC(C)=[N])OC(C)=O + hydrogen atom ([H]) | 4.270 |
| C-H | [CH2]C(=O)OC(C=C)OC(C)=N + hydrogen atom ([H]) | 4.281 |
| C-C | vinyl radical ([CH]=C) + CC(=N)O[CH]OC(C)=O | 4.432 |
| C-H | C=[C]C(OC(C)=N)OC(C)=O + hydrogen atom ([H]) | 4.825 |
| C-H | [CH]=CC(OC(C)=N)OC(C)=O + hydrogen atom ([H]) | 4.860 |

**C=CC(OC(C)=N)Oc1ccccc1**

| bond | radicals formed | enthalpy of homolysis (eV) |
| --- | --- | --- |
| C-O | C=C[CH]OC(C)=N + phenoxy radical ([O]c1ccccc1) | 2.390 |
| C-O | C=C[CH]Oc1ccccc1 + CC(=N)[O] | 2.907 |
| C-H | C=C[C](OC(C)=N)Oc1ccccc1 + hydrogen atom ([H]) | 3.794 |
| C-C | C=CC(O[C]=N)Oc1ccccc1 + methyl radical ([CH3]) | 4.128 |
| C-H | [CH2]C(=N)OC(C=C)Oc1ccccc1 + hydrogen atom ([H]) | 4.184 |
| C-O | C=CC([O])Oc1ccccc1 + C[C]=N | 4.211 |
| N-H | C=CC(OC(C)=[N])Oc1ccccc1 + hydrogen atom ([H]) | 4.258 |
| C-C | vinyl radical ([CH]=C) + CC(=N)O[CH]Oc1ccccc1 | 4.373 |
| C-O | C=CC([O])OC(C)=N + phenyl radical ([c]1ccccc1) | 4.390 |
| C-H | C=[C]C(OC(C)=N)Oc1ccccc1 + hydrogen atom ([H]) | 4.835 |
| C-H | [CH]=CC(OC(C)=N)Oc1ccccc1 + hydrogen atom ([H]) | 4.856 |
| C-H | C=CC(OC(C)=N)Oc1c[c]ccc1 + hydrogen atom ([H]) | 4.884 |
| C-H | C=CC(OC(C)=N)Oc1cc[c]cc1 + hydrogen atom ([H]) | 4.927 |
| C-H | C=CC(OC(C)=N)Oc1[c]cccc1 + hydrogen atom ([H]) | 4.955 |

**C=CC(OC(C)=N)P(C)C**

| bond | radicals formed | enthalpy of homolysis (eV) |
| --- | --- | --- |
| C-P | C=C[CH]OC(C)=N + C[P]C | 2.418 |
| C-O | C=C[CH]P(C)C + CC(=N)[O] | 2.729 |
| C-P | C=CC(OC(C)=N)[P]C + methyl radical ([CH3]) | 3.236 |
| C-H | C=C[C](OC(C)=N)P(C)C + hydrogen atom ([H]) | 3.657 |
| C-O | C=CC([O])P(C)C + C[C]=N | 3.796 |
| C-C | C=CC(O[C]=N)P(C)C + methyl radical ([CH3]) | 4.105 |
| C-C | vinyl radical ([CH]=C) + CC(=N)O[CH]P(C)C | 4.168 |
| C-H | [CH2]C(=N)OC(C=C)P(C)C + hydrogen atom ([H]) | 4.175 |
| C-H | [CH2]P(C)C(C=C)OC(C)=N + hydrogen atom ([H]) | 4.257 |
| N-H | C=CC(OC(C)=[N])P(C)C + hydrogen atom ([H]) | 4.269 |
| C-H | C=[C]C(OC(C)=N)P(C)C + hydrogen atom ([H]) | 4.734 |
| C-H | [CH]=CC(OC(C)=N)P(C)C + hydrogen atom ([H]) | 4.867 |

**C=CC(OC(C)=N)SC**

| bond | radicals formed | enthalpy of homolysis (eV) |
| --- | --- | --- |
| C-S | C=C[CH]OC(C)=N + C[S] | 2.449 |
| C-O | C=C[CH]SC + CC(=N)[O] | 2.645 |
| C-S | C=CC([S])OC(C)=N + methyl radical ([CH3]) | 3.151 |
| C-H | C=C[C](OC(C)=N)SC + hydrogen atom ([H]) | 3.575 |
| C-O | C=CC([O])SC + C[C]=N | 4.012 |
| C-C | C=CC(O[C]=N)SC + methyl radical ([CH3]) | 4.118 |
| C-C | vinyl radical ([CH]=C) + CS[CH]OC(C)=N | 4.128 |
| C-H | [CH2]SC(C=C)OC(C)=N + hydrogen atom ([H]) | 4.142 |
| C-H | [CH2]C(=N)OC(C=C)SC + hydrogen atom ([H]) | 4.194 |
| N-H | C=CC(OC(C)=[N])SC + hydrogen atom ([H]) | 4.263 |
| C-H | C=[C]C(OC(C)=N)SC + hydrogen atom ([H]) | 4.768 |
| C-H | [CH]=CC(OC(C)=N)SC + hydrogen atom ([H]) | 4.855 |

**C=CC(OC(C)=N)[N+](=O)[O-]**

| bond | radicals formed | enthalpy of homolysis (eV) |
| --- | --- | --- |
| C-N | C=C[CH]OC(C)=N + O=[N+][O-] | 1.962 |
| C-O | C=C[CH][N+](=O)[O-] + CC(=N)[O] | 2.817 |
| C-H | C=C[C](OC(C)=N)[N+](=O)[O-] + hydrogen atom ([H]) | 3.720 |
| C-H | [CH2]C(=N)OC(C=C)[N+](=O)[O-] + hydrogen atom ([H]) | 4.188 |
| C-C | C=CC(O[C]=N)[N+](=O)[O-] + methyl radical ([CH3]) | 4.273 |
| C-O | C=CC([O])[N+](=O)[O-] + C[C]=N | 4.322 |
| N-H | C=CC(OC(C)=[N])[N+](=O)[O-] + hydrogen atom ([H]) | 4.356 |
| C-C | vinyl radical ([CH]=C) + CC(=N)O[CH][N+](=O)[O-] | 4.374 |
| C-H | C=[C]C(OC(C)=N)[N+](=O)[O-] + hydrogen atom ([H]) | 4.859 |
| C-H | [CH]=CC(OC(C)=N)[N+](=O)[O-] + hydrogen atom ([H]) | 4.873 |